Conformers, computed (isolated molecules, atoms numbered as in the SMILES, hydrogens last, ±0.004 eV)

O=C(O)ON[C@@]12CCNCCC[C@@H]1C[C@H]2/C=N/O

conformer: shape | relative energy (eV)
- 1: O1-C2-O3-H19 1°; O1-C2-O4-N5 -3°; C2-O4-N5-C6 125°; O4-N5-C6-C7 179°; C14-C15-C16-N17 -131°; hydrogen bond N5-H···O1 2.04 Å | 0.000
- 2: O1-C2-O3-H19 0°; O1-C2-O4-N5 9°; C2-O4-N5-C6 -141°; O4-N5-C6-C7 56°; C14-C15-C16-N17 -14°; hydrogen bond N5-H···N9 2.13 Å | 0.018
- 3: O1-C2-O3-H19 -1°; O1-C2-O4-N5 -5°; C2-O4-N5-C6 146°; O4-N5-C6-C7 63°; C14-C15-C16-N17 59°; hydrogen bond N5-H···N17 2.18 Å | 0.097
- 4: O1-C2-O3-H19 -1°; O1-C2-O4-N5 -2°; C2-O4-N5-C6 128°; O4-N5-C6-C7 63°; C14-C15-C16-N17 -137°; hydrogen bond N5-H···O1 2.01 Å | 0.124
- 5: O1-C2-O3-H19 -3°; O1-C2-O4-N5 -4°; C2-O4-N5-C6 141°; O4-N5-C6-C7 65°; C14-C15-C16-N17 7° | 0.211

O=C(O)ONc1c(F)cccc1C(F)F

- 1: O1-C2-O3-H16 0°; O1-C2-O4-N5 4°; C2-O4-N5-C6 76°; O4-N5-C6-C7 -129°; C11-C12-C13-F14 -35° | 0.000
- 2: O1-C2-O3-H16 171°; O1-C2-O4-N5 -11°; C2-O4-N5-C6 -74°; O4-N5-C6-C7 130°; C11-C12-C13-F14 -87° | 0.007
- 3: O1-C2-O3-H16 172°; O1-C2-O4-N5 -179°; C2-O4-N5-C6 137°; O4-N5-C6-C7 134°; C11-C12-C13-F14 9° | 0.053

O=C(O)ONc1cccc(S(=O)(=O)[C@@H]2CCCCS2)c1[N+](=O)[O-]

- 1: O1-C2-O3-H24 1°; O1-C2-O4-N5 3°; C2-O4-N5-C6 75°; O4-N5-C6-C7 53°; C9-C10-S11-O12 144°; S11 on C14 axial; hydrogen bond N5-H···O22 2.02 Å | 0.000
- 2: O1-C2-O3-H24 -1°; O1-C2-O4-N5 -4°; C2-O4-N5-C6 -92°; O4-N5-C6-C7 -12°; C9-C10-S11-O12 144°; S11 on C14 equatorial; hydrogen bond N5-H···O23 2.14 Å | 0.109
- 3: O1-C2-O3-H24 179°; O1-C2-O4-N5 176°; C2-O4-N5-C6 -116°; O4-N5-C6-C7 16°; C9-C10-S11-O12 -12°; S11 on C14 axial; hydrogen bond N5-H···O23 2.10 Å | 0.118
- 4: O1-C2-O3-H24 0°; O1-C2-O4-N5 4°; C2-O4-N5-C6 82°; O4-N5-C6-C7 -134°; C9-C10-S11-O12 -11°; S11 on C14 axial | 0.207
- 5: O1-C2-O3-H24 179°; O1-C2-O4-N5 176°; C2-O4-N5-C6 -115°; O4-N5-C6-C7 17°; C9-C10-S11-O12 -14°; S11 on C14 equatorial; hydrogen bond N5-H···O23 2.11 Å | 0.247

O=C(O)ONc1ccnc(F)c1

- 1: O1-C2-O3-H13 1°; O1-C2-O4-N5 4°; C2-O4-N5-C6 94°; O4-N5-C6-C7 -165° | 0.000
- 2: O1-C2-O3-H13 -179°; O1-C2-O4-N5 -3°; C2-O4-N5-C6 -93°; O4-N5-C6-C7 161° | 0.061
- 3: O1-C2-O3-H13 180°; O1-C2-O4-N5 -178°; C2-O4-N5-C6 118°; O4-N5-C6-C7 160° | 0.088
- 4: O1-C2-O3-H13 0°; O1-C2-O4-N5 179°; C2-O4-N5-C6 112°; O4-N5-C6-C7 -24° | 0.172

O=C(O)Oc1cc2nc(B(O)O)c(C(F)F)nc2[nH]1

- 1: O1-C2-O3-H20 180°; O1-C2-O4-C5 0°; C2-O4-C5-C6 173°; N8-C9-B10-O11 -172°; C9-B10-O11-H22 3°; hydrogen bond O12-H···N8 2.10 Å; hydrogen bond N19-H···O1 2.03 Å | 0.000
- 2: O1-C2-O3-H20 0°; O1-C2-O4-C5 0°; C2-O4-C5-C6 -180°; N8-C9-B10-O11 163°; C9-B10-O11-H22 -12°; hydrogen bond O12-H···N8 2.18 Å; hydrogen bond N19-H···O1 2.04 Å | 0.033
- 3: O1-C2-O3-H20 0°; O1-C2-O4-C5 -1°; C2-O4-C5-C6 0°; N8-C9-B10-O11 17°; C9-B10-O11-H22 -4°; hydrogen bond O11-H···N8 2.19 Å | 0.059
- 4: O1-C2-O3-H20 -1°; O1-C2-O4-C5 -180°; C2-O4-C5-C6 19°; N8-C9-B10-O11 -180°; C9-B10-O11-H22 -180°; hydrogen bond O12-H···N8 2.13 Å | 0.068
- 5: O1-C2-O3-H20 180°; O1-C2-O4-C5 0°; C2-O4-C5-C6 172°; N8-C9-B10-O11 153°; C9-B10-O11-H22 -179°; hydrogen bond N19-H···O1 2.05 Å | 0.351

O=C(O)Oc1nc(C(F)(F)F)no1

- 1: O1-C2-O3-H14 0°; O1-C2-O4-C5 0°; C2-O4-C5-N6 -99°; N6-C7-C8-F9 -179° | 0.000
- 2: O1-C2-O3-H14 -180°; O1-C2-O4-C5 1°; C2-O4-C5-N6 96°; N6-C7-C8-F9 -62° | 0.074
- 3: O1-C2-O3-H14 -1°; O1-C2-O4-C5 178°; C2-O4-C5-N6 -94°; N6-C7-C8-F9 59° | 0.092